Conformers, calculated (gas phase, atoms numbered as in the SMILES, hydrogens last, from a machine-learned potential, ±0.4 kJ/mol):

O=C(Cc1ccco1)/N=C/CCO

conformer	shape	ΔE (kJ/mol)
1	O1-C2-C3-C4 135°; C2-C3-C4-C5 -96°; O1-C2-N9-C10 -53°; N9-C10-C11-C12 4°; C10-C11-C12-O13 65°; hydrogen bond O13-H···N9 2.28 Å	0.00
2	O1-C2-C3-C4 147°; C2-C3-C4-C5 112°; O1-C2-N9-C10 -51°; N9-C10-C11-C12 4°; C10-C11-C12-O13 65°; hydrogen bond O13-H···N9 2.28 Å	0.31

O=C(Cc1ccco1)/N=C\Oc1ccccc1

conformer	shape	ΔE (kJ/mol)
1	O1-C2-C3-C4 -127°; C2-C3-C4-C5 -101°; O1-C2-N9-C10 92°; N9-C10-O11-C12 169°; C10-O11-C12-C13 139°	0.00
2	O1-C2-C3-C4 114°; C2-C3-C4-C5 -95°; O1-C2-N9-C10 -87°; N9-C10-O11-C12 171°; C10-O11-C12-C13 -49°	1.97
3	O1-C2-C3-C4 -151°; C2-C3-C4-C5 95°; O1-C2-N9-C10 -106°; N9-C10-O11-C12 -168°; C10-O11-C12-C13 50°	5.63

O=C(Cc1cccs1)/N=C/Br

conformer	shape	ΔE (kJ/mol)
1	O1-C2-C3-C4 -116°; C2-C3-C4-C5 -106°; O1-C2-N9-C10 84°	0.00
2	O1-C2-C3-C4 -110°; C2-C3-C4-C5 70°; O1-C2-N9-C10 86°	0.90
3	O1-C2-C3-C4 9°; C2-C3-C4-C5 -96°; O1-C2-N9-C10 -48°	6.56